Conformers, computed (isolated molecules, atoms numbered as in the SMILES, hydrogens last, ±0.004 eV):

**COC/C(O)=C/Oc1ccccc1**

conformer	shape	ΔE (eV)
1	C1-O2-C3-C4 -177°; O2-C3-C4-O5 -175°; C3-C4-O5-H19 -178°; C4-C6-O7-C8 136°; C6-O7-C8-C9 163°	0.000
2	C1-O2-C3-C4 -65°; O2-C3-C4-O5 -62°; C3-C4-O5-H19 -179°; C4-C6-O7-C8 137°; C6-O7-C8-C9 161°	0.001
3	C1-O2-C3-C4 -66°; O2-C3-C4-O5 -64°; C3-C4-O5-H19 178°; C4-C6-O7-C8 -143°; C6-O7-C8-C9 21°	0.005
4	C1-O2-C3-C4 84°; O2-C3-C4-O5 -171°; C3-C4-O5-H19 -178°; C4-C6-O7-C8 -137°; C6-O7-C8-C9 18°	0.020

**COC/C(O)=C\Oc1ccccc1**

conformer	shape	ΔE (eV)
1	C1-O2-C3-C4 -74°; O2-C3-C4-O5 -43°; C3-C4-O5-H19 18°; C4-C6-O7-C8 -129°; C6-O7-C8-C9 14°; hydrogen bond O5-H···O2 2.16 Å	0.000
2	C1-O2-C3-C4 74°; O2-C3-C4-O5 43°; C3-C4-O5-H19 -18°; C4-C6-O7-C8 -127°; C6-O7-C8-C9 17°; hydrogen bond O5-H···O2 2.16 Å	0.016
3	C1-O2-C3-C4 174°; O2-C3-C4-O5 -39°; C3-C4-O5-H19 24°; C4-C6-O7-C8 -132°; C6-O7-C8-C9 17°; hydrogen bond O5-H···O2 2.06 Å	0.024
4	C1-O2-C3-C4 -174°; O2-C3-C4-O5 39°; C3-C4-O5-H19 -24°; C4-C6-O7-C8 -124°; C6-O7-C8-C9 -165°; hydrogen bond O5-H···O2 2.06 Å	0.044

**COC/C(O)=C/P(C)C**

conformer	shape	ΔE (eV)
1	C1-O2-C3-C4 -179°; O2-C3-C4-O5 180°; C3-C4-O5-H15 -180°; C4-C6-P7-C8 129°	0.000
2	C1-O2-C3-C4 -81°; O2-C3-C4-O5 170°; C3-C4-O5-H15 177°; C4-C6-P7-C8 129°	0.004
3	C1-O2-C3-C4 65°; O2-C3-C4-O5 57°; C3-C4-O5-H15 -180°; C4-C6-P7-C8 129°	0.041
4	C1-O2-C3-C4 -72°; O2-C3-C4-O5 -42°; C3-C4-O5-H15 15°; C4-C6-P7-C8 -164°; hydrogen bond O5-H···O2 2.14 Å	0.080

**COC/C(O)=C\P(C)C**

conformer	shape	ΔE (eV)
1	C1-O2-C3-C4 75°; O2-C3-C4-O5 37°; C3-C4-O5-H15 -12°; C4-C6-P7-C8 137°; hydrogen bond O5-H···O2 2.07 Å	0.000
2	C1-O2-C3-C4 -74°; O2-C3-C4-O5 -38°; C3-C4-O5-H15 13°; C4-C6-P7-C8 126°; hydrogen bond O5-H···O2 2.08 Å	0.000
3	C1-O2-C3-C4 -174°; O2-C3-C4-O5 33°; C3-C4-O5-H15 -16°; C4-C6-P7-C8 135°; hydrogen bond O5-H···O2 1.97 Å	0.028

**COC/C(O)=C/S**

conformer	shape	ΔE (eV)
1	C1-O2-C3-C4 179°; O2-C3-C4-O5 -179°; C3-C4-O5-H13 180°; C4-C6-S7-H15 100°	0.000
2	C1-O2-C3-C4 -71°; O2-C3-C4-O5 -45°; C3-C4-O5-H13 17°; C4-C6-S7-H15 0°; hydrogen bond O5-H···O2 2.20 Å	0.009
3	C1-O2-C3-C4 -82°; O2-C3-C4-O5 170°; C3-C4-O5-H13 177°; C4-C6-S7-H15 -101°	0.011
4	C1-O2-C3-C4 -66°; O2-C3-C4-O5 -58°; C3-C4-O5-H13 -180°; C4-C6-S7-H15 101°	0.033
5	C1-O2-C3-C4 -70°; O2-C3-C4-O5 -45°; C3-C4-O5-H13 16°; C4-C6-S7-H15 178°; hydrogen bond O5-H···O2 2.21 Å	0.072

**COC/C(O)=C\S**

conformer	shape	ΔE (eV)
1	C1-O2-C3-C4 75°; O2-C3-C4-O5 36°; C3-C4-O5-H13 -12°; C4-C6-S7-H15 123°; hydrogen bond O5-H···O2 2.06 Å	0.000
2	C1-O2-C3-C4 -76°; O2-C3-C4-O5 -33°; C3-C4-O5-H13 11°; C4-C6-S7-H15 99°; hydrogen bond O5-H···O2 2.03 Å	0.014
3	C1-O2-C3-C4 176°; O2-C3-C4-O5 -28°; C3-C4-O5-H13 14°; C4-C6-S7-H15 -121°; hydrogen bond O5-H···O2 1.95 Å	0.018
4	C1-O2-C3-C4 -180°; O2-C3-C4-O5 -1°; C3-C4-O5-H13 1°; C4-C6-S7-H15 178°; hydrogen bond O5-H···O2 1.93 Å	0.121
5	C1-O2-C3-C4 65°; O2-C3-C4-O5 -112°; C3-C4-O5-H13 -179°; C4-C6-S7-H15 -35°	0.140